# Conformers (computed, gas phase, atoms numbered as in the SMILES, hydrogens last, from a machine-learned potential, ±0.4 kJ/mol)

## CC(C)/C(=C/c1ncn[nH]1)c1cccs1

conformer: shape | relative energy (kJ/mol)
- 1: C1-C2-C4-C5 -118°; C4-C5-C6-N7 174°; C2-C4-C11-C12 -89° | 0.00
- 2: C1-C2-C4-C5 117°; C4-C5-C6-N7 -176°; C2-C4-C11-C12 105° | 1.08
- 3: C1-C2-C4-C5 -7°; C4-C5-C6-N7 173°; C2-C4-C11-C12 -79° | 2.72

## CC(=O)O[C@H]1CC[C@H]1CF

- 1: C1-C2-O4-C5 173°; C2-O4-C5-C6 176°; C7-C8-C9-F10 172° | 0.00
- 2: C1-C2-O4-C5 -180°; C2-O4-C5-C6 76°; C7-C8-C9-F10 -71° | 2.16
- 3: C1-C2-O4-C5 177°; C2-O4-C5-C6 -178°; C7-C8-C9-F10 51° | 4.31
- 4: C1-C2-O4-C5 179°; C2-O4-C5-C6 82°; C7-C8-C9-F10 176° | 5.78

## O=[N+]([O-])c1ccc(BCCF)cc1

- 1: O1-N2-C4-C5 0°; C6-C7-B8-C9 0°; C7-B8-C9-C10 179°; B8-C9-C10-F11 180° | 0.00
- 2: O1-N2-C4-C5 2°; C6-C7-B8-C9 -2°; C7-B8-C9-C10 149°; B8-C9-C10-F11 -59° | 0.87
- 3: O1-N2-C4-C5 -178°; C6-C7-B8-C9 6°; C7-B8-C9-C10 -151°; B8-C9-C10-F11 60° | 0.90
- 4: O1-N2-C4-C5 -2°; C6-C7-B8-C9 -160°; C7-B8-C9-C10 -7°; B8-C9-C10-F11 -67° | 5.95

## CC(C)(C)CC(=O)NO

- 1: C1-C2-C5-C6 67°; C2-C5-C6-O7 -71°; C5-C6-N8-O9 -170°; C6-N8-O9-H22 -6°; hydrogen bond O9-H···O7 1.93 Å | 0.00
- 2: C1-C2-C5-C6 -52°; C2-C5-C6-O7 -64°; C5-C6-N8-O9 172°; C6-N8-O9-H22 5°; hydrogen bond O9-H···O7 1.93 Å | 0.44
- 3: C1-C2-C5-C6 -66°; C2-C5-C6-O7 -90°; C5-C6-N8-O9 27°; C6-N8-O9-H22 -114° | 12.14
- 4: C1-C2-C5-C6 -59°; C2-C5-C6-O7 -7°; C5-C6-N8-O9 27°; C6-N8-O9-H22 -120° | 13.69

## Cc1ccc([C@H](N)C(=O)NCC(=O)O)cc1

- 1: C4-C5-C6-N7 -154°; C5-C6-N7-H23 168°; C5-C6-C8-O9 -85°; C6-C8-N10-C11 170°; C8-N10-C11-C12 -82° | 0.00
- 2: C4-C5-C6-N7 -155°; C5-C6-N7-H23 167°; C5-C6-C8-O9 -80°; C6-C8-N10-C11 -175°; C8-N10-C11-C12 -177° | 0.03
- 3: C4-C5-C6-N7 -154°; C5-C6-N7-H23 48°; C5-C6-C8-O9 -80°; C6-C8-N10-C11 -178°; C8-N10-C11-C12 -168° | 0.26
- 4: C4-C5-C6-N7 -101°; C5-C6-N7-H23 -38°; C5-C6-C8-O9 -41°; C6-C8-N10-C11 -168°; C8-N10-C11-C12 72°; hydrogen bond N10-H···N7 2.12 Å | 3.67

## NC(=O)/C(=N/c1nn[nH]n1)[C@H]1CCCNCc2ccccc21

- 1: H23-N1-C2-O3 14°; N1-C2-C4-N5 23°; C4-N5-C6-N7 -66°; C2-C4-C11-C12 15° | 0.00
- 2: H23-N1-C2-O3 12°; N1-C2-C4-N5 40°; C4-N5-C6-N7 -53°; C2-C4-C11-C12 6° | 12.14
- 3: H23-N1-C2-O3 -11°; N1-C2-C4-N5 -42°; C4-N5-C6-N7 -62°; C2-C4-C11-C12 -15° | 14.77
- 4: H23-N1-C2-O3 -171°; N1-C2-C4-N5 -15°; C4-N5-C6-N7 -81°; C2-C4-C11-C12 161° | 15.28